Relaxed molecules: computed positions (Å); atoms in the order of the SMILES, hydrogens last

C#CC(=C)CO/C=C\CC=C

Angles: C1–C2–C3 177°, C2–C3–C4 122°, C2–C3–C5 115°, C4–C3–C5 123°, C3–C5–O6 113°, C5–O6–C7 115°, O6–C7–C8 122°, C7–C8–C9 124°, C8–C9–C10 114°, C9–C10–C11 126°

atom x y z
C1 1.351 4.093 -2.114
C2 1.143 3.042 -1.558
C3 0.863 1.841 -0.833
C4 1.183 0.630 -1.305
C5 0.196 2.057 0.504
O6 -0.138 0.853 1.157
C7 -1.285 0.263 0.708
C8 -1.565 -1.014 0.954
C9 -0.653 -1.950 1.682
C10 -0.021 -3.002 0.811
C11 -0.127 -3.078 -0.515
H12 1.548 5.002 -2.626
H13 0.965 -0.260 -0.734
H14 1.666 0.528 -2.264
H15 -0.695 2.679 0.369
H16 0.875 2.590 1.167
H17 -1.960 0.915 0.163
H18 -2.512 -1.387 0.587
H19 0.136 -1.380 2.175
H20 -1.205 -2.454 2.480
H21 0.573 -3.742 1.335
H22 -0.706 -2.358 -1.076
H23 0.367 -3.864 -1.067

C=CO[C@H](C)/C=C/[Si](C)(C)C

Angles: C1–C2–O3 129°, C2–O3–C4 117°, O3–C4–C5 106°, O3–C4–C6 111°, C5–C4–C6 111°, C4–C6–C7 125°, C6–C7–Si8 124°, C7–Si8–C9 109°, C7–Si8–C10 109°, C7–Si8–C11 109°, C9–Si8–C10 110°, C9–Si8–C11 109°, C10–Si8–C11 110°

atom x y z
C1 -2.942 -1.592 0.411
C2 -3.517 -0.455 0.017
O3 -3.093 0.818 0.206
C4 -1.877 1.003 0.935
C5 -1.848 2.471 1.312
C6 -0.687 0.627 0.100
C7 0.386 -0.029 0.554
Si8 1.880 -0.443 -0.479
C9 2.106 -2.297 -0.486
C10 1.617 0.182 -2.218
C11 3.391 0.360 0.272
H12 -1.997 -1.636 0.928
H13 -3.444 -2.517 0.182
H14 -4.454 -0.453 -0.524
H15 -1.906 0.384 1.838
H16 -1.825 3.087 0.414
H17 -0.961 2.685 1.906
H18 -2.736 2.725 1.887
H19 -0.739 0.970 -0.931
H20 0.358 -0.350 1.597
H21 2.226 -2.680 0.528
H22 2.993 -2.583 -1.054
H23 1.245 -2.796 -0.932
H24 1.509 1.267 -2.241
H25 0.725 -0.255 -2.667
H26 2.468 -0.079 -2.849
H27 3.536 0.036 1.303
H28 3.298 1.447 0.274
H29 4.292 0.101 -0.287

O=C1NC(=O)[C@H](C2CCC2)[C@@H]1CCO

Angles: O1–C2–N3 125°, O1–C2–C11 128°, N3–C2–C11 107°, C2–N3–C4 114°, N3–C4–O5 124°, N3–C4–C6 107°, O5–C4–C6 129°, C4–C6–C7 115°, C4–C6–C11 104°, C7–C6–C11 118°, C6–C7–C8 122°, C6–C7–C10 119°, C8–C7–C10 88°, C7–C8–C9 88°, C8–C9–C10 88°, C7–C10–C9 88°, C2–C11–C6 104°, C2–C11–C12 110°, C6–C11–C12 114°, C11–C12–C13 113°, C12–C13–O14 113°

atom x y z
O1 2.603 1.184 2.053
C2 1.499 0.871 1.669
N3 0.514 0.324 2.460
C4 -0.706 0.155 1.813
O5 -1.667 -0.374 2.310
C6 -0.569 0.804 0.442
C7 -1.360 0.141 -0.671
C8 -1.432 -1.400 -0.822
C9 -2.900 -1.235 -1.271
C10 -2.905 0.154 -0.599
C11 0.956 0.950 0.256
C12 1.593 -0.149 -0.608
C13 3.119 -0.154 -0.550
O14 3.677 1.140 -0.674
H15 0.654 0.085 3.429
H16 -0.986 1.809 0.583
H17 -1.047 0.579 -1.621
H18 -1.376 -1.892 0.148
H19 -0.736 -1.873 -1.510
H20 -2.973 -1.154 -2.355
H21 -3.619 -1.968 -0.917
H22 -3.242 0.087 0.433
H23 -3.420 0.969 -1.103
H24 1.228 1.916 -0.165
H25 1.264 0.008 -1.635
H26 1.228 -1.131 -0.297
H27 3.456 -0.624 0.376
H28 3.504 -0.748 -1.379
H29 3.642 1.528 0.207

CS[C@H](C=O)/C=C/c1ccc(C#N)cc1

Angles: C1–S2–C3 100°, S2–C3–C4 103°, S2–C3–C6 114°, C4–C3–C6 114°, C3–C4–O5 124°, C3–C6–C7 123°, C6–C7–C8 126°, C7–C8–C9 119°, C7–C8–C15 122°, C9–C8–C15 119°, C8–C9–C10 121°, C9–C10–C11 120°, C10–C11–C12 120°, C10–C11–C14 120°, C12–C11–C14 120°, C11–C12–N13 180°, C11–C14–C15 120°, C8–C15–C14 121°

atom x y z
C1 -2.228 -3.107 -0.498
S2 -0.573 -3.770 -0.240
C3 0.044 -2.614 1.044
C4 -0.757 -2.996 2.265
O5 -1.703 -2.363 2.668
C6 -0.071 -1.179 0.672
C7 0.955 -0.467 0.193
C8 0.903 0.945 -0.199
C9 1.925 1.465 -0.997
C10 1.910 2.790 -1.408
C11 0.864 3.622 -1.011
C12 0.841 4.994 -1.426
N13 0.819 6.103 -1.761
C14 -0.157 3.121 -0.199
C15 -0.133 1.798 0.203
H16 -2.731 -3.814 -1.153
H17 -2.183 -2.136 -0.984
H18 -2.774 -3.035 0.440
H19 1.084 -2.917 1.177
H20 -0.463 -3.951 2.730
H21 -1.046 -0.732 0.810
H22 1.911 -0.960 0.045
H23 2.736 0.820 -1.307
H24 2.699 3.182 -2.033
H25 -0.956 3.776 0.118
H26 -0.916 1.428 0.850

NCO/C=C/C(F)(F)F

Angles: N1–C2–O3 111°, C2–O3–C4 116°, O3–C4–C5 127°, C4–C5–C6 121°, C5–C6–F7 112°, C5–C6–F8 112°, C5–C6–F9 113°, F7–C6–F8 106°, F7–C6–F9 107°, F8–C6–F9 107°

atom x y z
N1 0.091 1.239 2.797
C2 -0.004 0.440 1.634
O3 0.228 1.226 0.445
C4 0.161 0.573 -0.722
C5 -0.095 -0.726 -0.911
C6 -0.136 -1.301 -2.277
F7 -1.327 -1.863 -2.539
F8 0.777 -2.273 -2.432
F9 0.089 -0.395 -3.235
H10 -0.596 1.978 2.796
H11 1.008 1.649 2.892
H12 0.743 -0.354 1.664
H13 -1.000 0.002 1.560
H14 0.343 1.233 -1.558
H15 -0.280 -1.429 -0.115

C#CC[SiH2]CC=O

Angles: C1–C2–C3 176°, C2–C3–Si4 110°, C3–Si4–C5 108°, Si4–C5–C6 109°, C5–C6–O7 124°

atom x y z
C1 0.630 -0.112 2.886
C2 -0.079 -0.499 1.990
C3 -0.919 -0.887 0.867
Si4 -1.045 0.529 -0.359
C5 0.671 0.848 -1.071
C6 1.042 -0.284 -1.970
O7 1.514 -1.329 -1.582
H8 1.249 0.198 3.690
H9 -0.491 -1.753 0.358
H10 -1.917 -1.166 1.214
H11 -1.968 0.162 -1.454
H12 -1.535 1.746 0.314
H13 0.673 1.792 -1.614
H14 1.359 0.896 -0.226
H15 0.817 -0.143 -3.042

N[C@H](CC(F)(F)F)C(F)F

Angles: N1–C2–C3 117°, N1–C2–C8 107°, C3–C2–C8 110°, C2–C3–C4 113°, C3–C4–F5 113°, C3–C4–F6 112°, C3–C4–F7 111°, F5–C4–F6 107°, F5–C4–F7 107°, F6–C4–F7 107°, C2–C8–F9 110°, C2–C8–F10 111°, F9–C8–F10 107°

atom x y z
N1 -0.353 0.072 -1.708
C2 -0.445 -0.371 -0.328
C3 0.541 0.261 0.661
C4 0.160 1.663 1.046
F5 0.100 2.489 -0.012
F6 -1.042 1.705 1.635
F7 1.041 2.189 1.901
C8 -0.269 -1.873 -0.343
F9 1.005 -2.179 -0.720
F10 -0.449 -2.388 0.899
H11 0.592 -0.042 -2.050
H12 -0.586 1.051 -1.788
H13 -1.464 -0.190 0.019
H14 1.542 0.289 0.235
H15 0.577 -0.314 1.585
H16 -0.953 -2.361 -1.032

N#CC[C@H]1CC[C@H]1CCO

Angles: N1–C2–C3 178°, C2–C3–C4 111°, C3–C4–C5 112°, C3–C4–C7 114°, C5–C4–C7 88°, C4–C5–C6 89°, C5–C6–C7 88°, C4–C7–C6 88°, C4–C7–C8 122°, C6–C7–C8 119°, C7–C8–C9 114°, C8–C9–O10 108°

atom x y z
N1 0.167 -2.880 -2.972
C2 0.210 -2.276 -1.985
C3 0.244 -1.484 -0.756
C4 -0.188 -0.046 -1.028
C5 -1.698 0.066 -1.342
C6 -1.944 0.395 0.148
C7 -0.453 0.781 0.263
C8 0.278 0.500 1.560
C9 1.698 1.022 1.586
O10 2.440 0.347 0.574
H11 1.255 -1.502 -0.352
H12 -0.417 -1.962 -0.033
H13 0.498 0.400 -1.744
H14 -2.183 -0.812 -1.763
H15 -1.908 0.924 -1.978
H16 -2.683 1.157 0.389
H17 -2.166 -0.501 0.728
H18 -0.340 1.838 0.008
H19 0.284 -0.571 1.776
H20 -0.269 0.978 2.378
H21 2.145 0.844 2.567
H22 1.697 2.100 1.400
H23 3.338 0.682 0.579